**Effects of one substituent, computed (gas phase, 298.15 K, from a machine-learned potential, ±3 kJ/mol)**

Bond dissociation enthalpy:

substituent	molecule	product	bond dissociation enthalpy (kJ/mol)
propynyl	CC#CCSCc1ccc(C#N)cc1	CC#C[CH]SCc1ccc(C#N)cc1 + [H]	353
formyl	N#Cc1ccc(CSCC=O)cc1	N#Cc1ccc(CS[CH]C=O)cc1 + [H]	354
benzyl	N#Cc1ccc(CSCCc2ccccc2)cc1	N#Cc1ccc(CS[CH]Cc2ccccc2)cc1 + [H]	389
allyl	C=CCCSCc1ccc(C#N)cc1	C=CC[CH]SCc1ccc(C#N)cc1 + [H]	391
ethyl	CCCSCc1ccc(C#N)cc1	CC[CH]SCc1ccc(C#N)cc1 + [H]	393
H	CSCc1ccc(C#N)cc1	[CH2]SCc1ccc(C#N)cc1 + [H]	396

substituent	molecule	product	bond dissociation enthalpy (kJ/mol)
dimethylamino	CN(C)C(Br)NC(=O)c1ccccc1	CN(C)C(Br)N[C]=O + [c]1ccccc1	428
cyclopropyl	O=C(NC(Br)C1CC1)c1ccccc1	O=[C]NC(Br)C1CC1 + [c]1ccccc1	428
H	O=C(NCBr)c1ccccc1	O=[C]NCBr + [c]1ccccc1	428
mercapto	O=C(NC(S)Br)c1ccccc1	O=[C]NC(S)Br + [c]1ccccc1	430
vinyl	C=CC(Br)NC(=O)c1ccccc1	C=CC(Br)N[C]=O + [c]1ccccc1	430
formyl	O=CC(Br)NC(=O)c1ccccc1	O=[C]NC(Br)C=O + [c]1ccccc1	434
acetamido	CC(=O)NC(Br)NC(=O)c1ccccc1	CC(=O)NC(Br)N[C]=O + [c]1ccccc1	434
methylsulfonyl	CS(=O)(=O)C(Br)NC(=O)c1ccccc1	CS(=O)(=O)C(Br)N[C]=O + [c]1ccccc1	437

Proton affinity:

substituent	molecule	product	proton affinity (kJ/mol)
fluoro	COC(=O)CC(N)CF	COC(=O)CC([NH3+])CF	937
chloro	COC(=O)CC(N)CCl	COC(=O)CC([NH3+])CCl	940
mercapto	COC(=O)CC(N)CS	COC(=O)CC([NH3+])CS	950
methylsulfonyl	COC(=O)CC(N)CS(C)(=O)=O	COC(=O)CC([NH3+])CS(C)(=O)=O	955
hydroxy	COC(=O)CC(N)CO	COC(=O)CC([NH3+])CO	960
vinyl	C=CCC(N)CC(=O)OC	C=CCC([NH3+])CC(=O)OC	964
carbamoyl	COC(=O)CC(N)CC(N)=O	COC(=O)CC([NH3+])CC(N)=O	984
benzyl	COC(=O)CC(N)CCc1ccccc1	COC(=O)CC([NH3+])CCc1ccccc1	986